Bird cut from lithium fluoride, Li18F18, computed:

Root-mean-square spreads of the atoms along three axes (Å): as cut 3.7 × 2.4 × 1.2, relaxed 3.6 × 1.4 × 1.3

Energy released: 21.9 eV, ±2%

As cut (Å):
F -5.87 0.01 -0.01
F -1.94 0.01 0.01
Li -1.96 0.01 1.97
Li -1.97 1.97 -0.03
Li 0.02 -7.86 -0.01
F -0.03 -7.85 1.96
F 0.01 -5.88 0.00
Li 0.00 -5.92 1.98
Li -0.01 -3.88 0.01
F 0.02 -3.93 1.96
F -0.03 -1.95 -0.02
Li 0.01 -1.98 1.97
F -0.00 -0.00 -2.00
Li -0.02 -0.02 0.02
F -0.01 -0.02 1.97
F 0.02 1.93 -0.02
Li 0.00 1.96 1.98
Li -0.00 3.89 0.00
F -0.02 3.92 1.96
F -0.00 5.88 0.01
Li 0.00 5.87 1.94
Li -0.02 7.90 -0.02
F -0.01 7.82 1.97
Li 1.97 -1.96 0.02
Li 1.98 0.05 -1.96
F 1.96 0.01 0.03
Li 1.93 -0.03 1.95
Li 1.99 1.97 -0.02
F 3.90 0.02 -1.95
Li 3.95 -0.00 -0.00
F 3.94 0.02 1.93
F 3.95 1.96 0.00
Li 3.88 1.97 1.95
F 5.87 0.03 0.03
Li 5.85 -0.01 1.96
F 5.85 1.99 1.96

Relaxed (Å):
F (-1.22, 1.45, 2.40); F (-2.01, -0.05, 0.32); Li (-1.64, -0.28, 2.08); Li (-1.66, 1.67, 0.64); Li (0.28, -7.10, -1.24); F (0.21, -7.52, 0.39); F (0.44, -5.37, -1.23); Li (0.38, -5.82, 0.71); Li (0.64, -3.73, -0.61); F (0.66, -4.13, 1.16); F (0.78, -1.97, -0.90); Li (0.82, -2.63, 2.06); F (0.10, 0.46, -1.96); Li (-0.50, -0.57, -0.52); F (-0.39, -1.43, 2.55); F (-0.35, 2.85, 0.21); Li (0.19, 2.49, 2.10); Li (1.19, 3.95, 0.12); F (1.58, 3.68, 2.01); F (1.41, 5.71, 0.21); Li (1.78, 5.45, 2.07); Li (1.65, 7.34, 0.74); F (1.98, 7.15, 2.38); Li (2.04, -0.98, 0.14); Li (1.40, -0.71, -2.17); F (0.78, 0.33, 0.60); Li (0.89, -0.16, 2.37); Li (0.73, 1.62, -0.72); F (2.90, -0.29, -1.32); Li (3.51, 1.19, -0.58); F (2.02, 1.10, 2.93); F (2.32, 2.53, -0.38); Li (2.69, 2.21, 1.60); F (2.30, -1.49, 1.90); Li (3.32, -0.05, 2.38); F (4.00, 0.99, 1.13)

Bracelet cut from table salt, Na15Cl15:

Root-mean-square spreads of the atoms along three axes (Å): as cut 4.8 × 4.5 × 1.2, relaxed 4.1 × 3.0 × 1.3

Energy released: 17.6 eV, ±2%

Chain link cut from potassium bromide, K32Br32:

Root-mean-square spreads of the atoms along three axes (Å): as cut 7.5 × 7.2 × 1.6, relaxed 6.1 × 3.8 × 2.0

Energy released: 25.1 eV, ±2%

Dumbbell cut from table salt, Na18Cl18, heated, 1.5 ps at each temperature:

temperature (K): 300, 700, 1100, 1600, 2200
bonds left from before heating: 98%, 92%, 73%, 68%, 33%
pieces: 1, 1, 1, 1, 3
outcome: holds its shape, bends but holds, rearranges, loses its order, loses its order and sheds a piece

Pieces at the end of 2200 K: Na14Cl14, Na3Cl3 and NaCl

Elephant cut from gallium nitride, Ga24N24, heated, 1.5 ps at each temperature:

| temperature (K) | bonds left from before heating | pieces | outcome |
| --- | --- | --- | --- |
| 300 | 100% | 1 | holds its shape |
| 700 | 86% | 2 | loses a piece |
| 1100 | 74% | 3 | loses a piece |
| 1600 | 71% | 3 | loses a piece |
| 2200 | 63% | 3 | loses its order and sheds a piece |

Pieces at the end of 700 K: Ga24N22 and N2 (nitrogen)

Spiral cut from calcium oxide, Ca17O17:

Root-mean-square spreads of the atoms along three axes (Å): as cut 3.7 × 3.4 × 3.3, relaxed 3.9 × 3.2 × 2.0

Energy released: 39.9 eV, ±2%